**Electron affinities of radicals (computed, gas phase, 298.15 K, ±2 kJ/mol)**

radical: anion | electron affinity (kJ/mol)
- C1=C(Cc2ccccc2)[N]C(c2ccccc2)=C1: c1ccc(Cc2ccc(-c3ccccc3)[n-]2)cc1 | 226
- [O]Cc1cc(Cl)c2[nH]cnc2c1: [O-]Cc1cc(Cl)c2[nH]cnc2c1 | 223
- OCc1cc(Cl)c2c(c1)N=C[N]2: OCc1cc(Cl)c2[n-]cnc2c1 | 341
- CC1COCC[C]1S(C)(=O)=O: CC1COCC[C-]1S(C)(=O)=O | 192
- [CH2]S(=O)(=O)C1CCOCC1C: [CH2-]S(=O)(=O)C1CCOCC1C | 234
- C[N]C(=O)Cc1ccc(C)cc1: C[N-]C(=O)Cc1ccc(C)cc1 | 264
- CNC(=O)[CH]c1ccc(C)cc1: CNC(=O)[CH-]c1ccc(C)cc1 | 154